Acidities of NCc1nsnc1F, computed (gas phase, 298.15 K, machine-learned potential, ±1.9 kJ/mol)

ion formed,atom,deprotonation enthalpy (kJ/mol)
[NH-]Cc1nsnc1F,N,1593